Computed bond strengths (isolated molecules, 298.15 K, ±0.5 kcal/mol)

**CCNS(=O)(=O)c1cccc(C(N)=O)c1**

bond: radicals formed; bond dissociation enthalpy (kcal/mol)
- C-C: methyl radical, [CH3] + [CH2]NS(=O)(=O)c1cccc(C(N)=O)c1; 85.9
- C-N: ethyl radical, [CH2]C + [NH]S(=O)(=O)c1cccc(C(N)=O)c1; 90.0
- N-S: CC[NH] + NC(=O)c1cccc([S](=O)=O)c1; 75.0
- C-S: CCN[S](=O)=O + NC(=O)c1c[c]ccc1; 85.1
- C-C: CCNS(=O)(=O)c1c[c]ccc1 + N[C]=O; 101.0
- C-N: CCNS(=O)(=O)c1cccc([C]=O)c1 + amino radical, [NH2]; 99.5
- C-H: [CH2]CNS(=O)(=O)c1cccc(C(N)=O)c1 + hydrogen atom, [H]; 102.3
- C-H: C[CH]NS(=O)(=O)c1cccc(C(N)=O)c1 + hydrogen atom, [H]; 94.5
- N-H: CC[N]S(=O)(=O)c1cccc(C(N)=O)c1 + hydrogen atom, [H]; 101.1
- C-H: CCNS(=O)(=O)c1[c]ccc(C(N)=O)c1 + hydrogen atom, [H]; 114.5
- C-H: CCNS(=O)(=O)c1c[c]cc(C(N)=O)c1 + hydrogen atom, [H]; 113.3
- C-H: CCNS(=O)(=O)c1cc[c]c(C(N)=O)c1 + hydrogen atom, [H]; 112.3
- N-H: CCNS(=O)(=O)c1cccc(C([NH])=O)c1 + hydrogen atom, [H]; 111.4
- C-H: CCNS(=O)(=O)c1[c]c(C(N)=O)ccc1 + hydrogen atom, [H]; 112.6

**CSCCOC=O**

- C-S: methyl radical, [CH3] + O=COCC[S]; 74.0
- C-S: C[S] + [CH2]COC=O; 73.8
- C-C: [CH2]SC + [CH2]OC=O; 82.1
- C-O: [CH2]CSC + [O]C=O; 91.2
- C-O: CSCC[O] + formyl radical, [CH]=O; 99.9
- C-H: [CH2]SCCOC=O + hydrogen atom, [H]; 94.1
- C-H: CS[CH]COC=O + hydrogen atom, [H]; 92.5
- C-H: CSC[CH]OC=O + hydrogen atom, [H]; 97.5
- C-H: CSCCO[C]=O + hydrogen atom, [H]; 99.3

**CC(=O)Oc1ccc(Br)nc1**

- C-C: methyl radical, [CH3] + O=[C]Oc1ccc(Br)nc1; 94.2
- C-O: acetyl radical, C[C]=O + [O]c1ccc(Br)nc1; 75.9
- C-O: CC([O])=O + Brc1cc[c]cn1; 99.6
- C-Br: CC(=O)Oc1cc[c]nc1 + bromine atom, [Br]; 77.4
- C-H: [CH2]C(=O)Oc1ccc(Br)nc1 + hydrogen atom, [H]; 98.5
- C-H: CC(=O)Oc1[c]cc(Br)nc1 + hydrogen atom, [H]; 114.5
- C-H: CC(=O)Oc1c[c]c(Br)nc1 + hydrogen atom, [H]; 114.2
- C-H: CC(=O)Oc1[c]nc(Br)cc1 + hydrogen atom, [H]; 108.9